Distorted molecules: calculated positions (Å), displacements from the relaxed shape (Å), forces (eV/Å, ±0.009) and work on the way back, half of force times distance (eV); atoms in the order of the SMILES, hydrogens last

C=C=CS:

Positions:
C1 -0.026 -0.545 1.474
C2 -0.327 -0.108 0.166
C3 -0.566 0.267 -0.950
S4 0.616 0.868 -2.115
H5 0.215 -1.580 1.675
H6 -0.037 0.143 2.308
H7 -1.577 0.259 -1.335
H8 1.682 0.730 -1.321

Displacements:
C1 0.000 0.000 0.000
C2 -0.020 0.033 -0.096
C3 0.000 0.000 0.000
S4 0.000 0.000 0.000
H5 0.000 0.000 0.000
H6 0.000 0.000 0.000
H7 0.000 0.000 0.000
H8 0.000 0.000 0.000

Forces:
C1 -0.899 1.317 -4.008
C2 2.726 -4.174 12.445
C3 -1.805 2.505 -7.539
S4 0.146 0.148 -0.348
H5 -0.049 0.072 -0.195
H6 -0.049 0.076 -0.178
H7 -0.056 0.069 -0.207
H8 -0.015 -0.013 0.031

Work:
C1 0.000
C2 0.693
C3 0.000
S4 0.000
H5 0.000
H6 0.000
H7 0.000
H8 0.000

Sum of the work: 0.693 eV. Energy above the relaxed shape: 0.680 eV

Clc1ccc(-c2cc(-c3cccs3)[nH]n2)cc1:

Positions:
Cl1 -2.390 -6.126 -0.753
C2 -1.831 -4.488 -0.482
C3 -0.706 -4.303 0.411
C4 -0.099 -3.300 0.668
C5 -0.560 -1.901 -0.035
C6 0.115 -0.830 0.089
C7 -0.202 0.372 -0.338
C8 0.576 1.451 0.100
C9 1.021 2.863 -0.011
C10 1.911 3.734 0.805
C11 1.810 4.951 0.082
C12 0.521 5.137 -0.662
S13 0.029 3.706 -0.995
N14 1.330 0.701 1.069
N15 1.191 -0.581 0.978
C16 -1.677 -2.268 -1.024
C17 -2.103 -3.451 -1.049
H18 -0.284 -5.209 1.029
H19 0.729 -3.006 1.394
H20 -0.964 0.892 -1.067
H21 2.531 3.403 1.389
H22 2.268 5.875 0.506
H23 0.315 6.113 -1.048
H24 2.168 1.004 1.749
H25 -1.971 -1.190 -1.457
H26 -2.987 -3.180 -1.679

Displacements:
Cl1 0.114 -0.094 -0.054
C2 -0.081 0.008 -0.053
C3 -0.036 0.104 -0.029
C4 -0.029 -0.124 0.013
C5 -0.020 0.128 -0.045
C6 0.018 -0.101 -0.155
C7 0.029 -0.153 -0.021
C8 -0.092 0.035 -0.134
C9 0.180 0.020 -0.063
C10 0.148 0.054 0.175
C11 0.183 -0.076 -0.126
C12 -0.083 -0.054 0.020
S13 0.223 -0.008 0.015
N14 -0.122 0.020 0.010
N15 0.063 0.040 -0.106
C16 -0.051 -0.124 -0.165
C17 0.132 -0.078 0.034
H18 0.024 0.085 0.091
H19 -0.041 0.085 0.066
H20 0.044 0.132 -0.043
H21 0.015 0.053 0.058
H22 0.011 0.041 -0.040
H23 0.036 0.015 0.115
H24 -0.045 0.002 0.120
H25 0.034 0.081 -0.088
H26 0.088 0.280 0.076

Forces:
Cl1 -0.125 0.984 0.070
C2 4.758 -8.904 5.919
C3 -4.113 -13.316 0.134
C4 5.539 15.789 1.587
C5 -5.070 -13.588 -2.265
C6 6.091 5.851 3.779
C7 -3.636 8.916 -5.590
C8 3.317 -2.476 4.059
C9 -0.076 -1.301 2.271
C10 -8.339 1.786 -10.704
C11 -2.325 2.704 2.569
C12 6.340 3.716 2.223
S13 -3.715 -3.414 -2.425
N14 2.963 1.930 0.551
N15 -1.308 -2.568 0.513
C16 8.110 13.251 4.506
C17 -9.697 3.620 -8.316
H18 -1.251 1.123 -1.479
H19 -1.121 -1.441 -0.932
H20 0.810 -2.374 1.034
H21 6.646 -3.058 6.226
H22 -0.062 -0.802 -0.709
H23 -0.509 -0.117 -0.490
H24 -2.639 -0.632 -2.410
H25 -0.385 -3.271 0.089
H26 -0.202 -2.411 -0.207

Work:
Cl1 0.055
C2 0.385
C3 0.620
C4 1.049
C5 0.768
C6 0.534
C7 0.676
C8 0.468
C9 0.091
C10 1.505
C11 0.477
C12 0.341
S13 0.419
N14 0.159
N15 0.120
C16 1.400
C17 0.923
H18 0.035
H19 0.069
H20 0.161
H21 -0.149
H22 0.003
H23 0.038
H24 0.086
H25 0.143
H26 0.354

Sum of the work: 10.730 eV. Energy above the relaxed shape: 10.509 eV

O=P(O)(O)O[P@@](=O)(O)OCc1ccco1:

Positions:
O1 -0.729 1.981 -2.258
P2 -2.051 1.052 -1.266
O3 -1.746 1.426 0.060
O4 -3.204 1.661 -1.878
O5 -1.674 -0.306 -1.750
P6 -0.333 -1.097 -2.204
O7 -0.607 -2.496 -2.445
O8 0.252 -0.259 -3.370
O9 0.653 -0.781 -1.005
C10 0.487 -1.521 0.219
C11 1.036 -0.705 1.321
C12 2.074 -0.859 2.174
C13 2.089 0.304 3.014
C14 1.063 1.081 2.605
O15 0.396 0.482 1.573
H16 -0.926 1.165 0.514
H17 -3.885 1.282 -1.315
H18 0.130 0.702 -3.207
H19 -0.570 -1.736 0.379
H20 1.026 -2.462 0.147
H21 2.750 -1.694 2.197
H22 2.778 0.530 3.808
H23 0.686 2.038 2.913

Displacements:
O1 0.000 0.000 0.000
P2 -0.306 -0.214 0.229
O3 0.000 0.000 0.000
O4 0.000 0.000 0.000
O5 0.000 0.000 0.000
P6 0.000 0.000 0.000
O7 0.000 0.000 0.000
O8 0.000 0.000 0.000
O9 0.000 0.000 0.000
C10 0.000 0.000 0.000
C11 0.000 0.000 0.000
C12 0.000 0.000 0.000
C13 0.000 0.000 0.000
C14 0.000 0.000 0.000
O15 0.000 0.000 0.000
H16 0.000 0.000 0.000
H17 0.000 0.000 0.000
H18 0.000 0.000 0.000
H19 0.000 0.000 0.000
H20 0.000 0.000 0.000
H21 0.000 0.000 0.000
H22 0.000 0.000 0.000
H23 0.000 0.000 0.000

Forces:
O1 -4.165 -3.366 3.248
P2 14.930 4.941 -11.939
O3 -0.615 0.805 8.284
O4 -6.144 0.672 -0.369
O5 -1.978 -3.765 0.721
P6 1.577 0.451 -1.008
O7 -0.229 0.059 0.170
O8 -0.313 -1.292 0.341
O9 -0.307 -0.122 0.154
C10 0.107 0.017 -0.112
C11 0.039 -0.092 -0.029
C12 -0.035 0.003 -0.026
C13 -0.007 0.031 0.015
C14 0.024 0.084 0.087
O15 -0.200 0.068 -0.138
H16 0.371 -0.123 0.204
H17 -2.353 0.473 -0.285
H18 -0.636 1.215 0.649
H19 -0.030 -0.048 0.038
H20 -0.027 -0.001 0.031
H21 -0.004 0.006 -0.005
H22 -0.021 -0.003 -0.024
H23 0.015 -0.011 -0.007

Work:
O1 0.000
P2 4.180
O3 0.000
O4 0.000
O5 0.000
P6 0.000
O7 0.000
O8 0.000
O9 0.000
C10 0.000
C11 0.000
C12 0.000
C13 0.000
C14 0.000
O15 0.000
H16 0.000
H17 0.000
H18 0.000
H19 0.000
H20 0.000
H21 0.000
H22 0.000
H23 0.000

Sum of the work: 4.180 eV. Energy above the relaxed shape: 5.475 eV

COc1ccc(C2=C[C@@H]3C=CC[C@H]2C3)cc1:

Positions:
C1 2.023 4.837 1.474
O2 0.979 4.507 0.516
C3 0.784 3.175 0.279
C4 -0.161 2.945 -0.797
C5 -0.548 1.721 -1.184
C6 -0.062 0.551 -0.472
C7 -0.328 -0.823 -0.717
C8 -1.482 -1.257 -1.453
C9 -1.434 -2.801 -1.528
C10 -2.141 -3.206 -0.151
C11 -1.613 -3.019 0.973
C12 -0.169 -2.444 1.077
C13 0.322 -1.983 -0.219
C14 0.080 -3.082 -1.387
C15 0.920 0.857 0.611
C16 1.324 2.199 0.849
H17 2.978 4.328 1.252
H18 2.063 5.829 1.510
H19 1.698 4.463 2.398
H20 -0.590 3.784 -1.348
H21 -1.326 1.507 -1.831
H22 -2.231 -0.566 -1.897
H23 -1.893 -3.223 -2.368
H24 -3.203 -3.630 -0.285
H25 -2.037 -3.373 1.895
H26 -0.207 -1.631 1.799
H27 0.500 -3.260 1.577
H28 1.475 -1.868 -0.177
H29 0.195 -4.010 -1.054
H30 0.645 -2.893 -2.241
H31 1.424 0.053 1.178
H32 2.023 2.306 1.606

Displacements:
C1 0.038 0.042 0.013
O2 -0.047 -0.015 0.056
C3 0.044 -0.038 0.051
C4 0.036 -0.019 -0.017
C5 0.002 0.053 -0.088
C6 -0.078 -0.020 -0.046
C7 0.024 -0.018 0.047
C8 -0.068 -0.030 0.020
C9 0.025 -0.056 -0.051
C10 0.028 -0.007 0.067
C11 -0.048 0.041 0.007
C12 0.015 0.027 -0.031
C13 -0.079 0.039 0.027
C14 0.048 -0.016 -0.081
C15 -0.032 0.015 0.041
C16 0.009 0.053 -0.058
H17 0.032 -0.008 0.030
H18 -0.034 -0.045 0.027
H19 0.049 0.020 -0.040
H20 0.036 -0.021 -0.042
H21 -0.065 0.011 0.061
H22 -0.032 0.038 -0.019
H23 0.015 -0.049 0.001
H24 -0.033 -0.023 -0.003
H25 0.034 -0.010 0.021
H26 0.016 -0.002 -0.006
H27 0.022 -0.046 0.016
H28 0.001 -0.014 -0.016
H29 -0.013 0.081 -0.073
H30 0.069 -0.018 -0.011
H31 0.013 0.028 0.067
H32 -0.017 0.000 -0.084

Forces:
C1 -0.672 -4.458 -1.458
O2 1.118 0.191 0.284
C3 -4.287 5.985 -5.103
C4 0.229 1.635 0.197
C5 0.987 -2.835 2.406
C6 3.441 2.191 3.220
C7 -5.514 0.644 -3.479
C8 2.585 0.868 0.471
C9 0.067 1.641 2.608
C10 -3.785 -1.597 -6.631
C11 3.860 0.640 4.292
C12 -1.050 -2.248 2.489
C13 5.398 -2.473 -1.746
C14 -2.800 4.324 1.871
C15 -1.421 -0.567 -2.626
C16 2.055 -6.761 3.137
H17 -0.343 0.529 -0.270
H18 0.438 3.975 -0.103
H19 -0.329 -0.426 1.577
H20 0.302 0.036 0.482
H21 -1.163 0.222 -1.718
H22 0.492 -0.808 0.423
H23 -0.857 -0.650 -1.087
H24 1.730 0.595 0.385
H25 -0.371 0.187 0.220
H26 0.100 0.186 0.106
H27 -1.009 1.318 -1.035
H28 -1.613 0.144 0.166
H29 0.867 -3.947 1.442
H30 0.820 0.573 -1.376
H31 -0.526 0.508 -0.469
H32 1.249 0.374 1.323

Work:
C1 0.116
O2 0.020
C3 0.338
C4 0.013
C5 0.180
C6 0.230
C7 0.154
C8 0.096
C9 0.112
C10 0.270
C11 0.064
C12 0.077
C13 0.285
C14 0.178
C15 0.035
C16 0.261
H17 0.012
H18 0.098
H19 0.044
H20 0.005
H21 0.013
H22 0.027
H23 -0.009
H24 0.036
H25 0.005
H26 0.000
H27 0.050
H28 0.003
H29 0.218
H30 -0.031
H31 0.012
H32 0.066

Sum of the work: 2.978 eV. Energy above the relaxed shape: 2.922 eV

CP(C)[C@@H]1CC[C@H]1Br:

Positions:
C1 -1.951 0.723 1.274
P2 -1.076 -0.741 0.565
C3 -2.031 -1.113 -0.953
C4 0.391 0.063 -0.152
C5 1.452 -0.746 -0.931
C6 2.548 0.227 -0.214
C7 1.567 0.513 0.858
Br8 1.541 2.303 1.370
H9 -1.406 1.050 2.096
H10 -2.977 0.411 1.659
H11 -2.105 1.503 0.561
H12 -3.005 -1.412 -0.674
H13 -1.541 -1.718 -1.543
H14 -2.188 -0.101 -1.482
H15 0.092 0.964 -0.752
H16 1.355 -0.736 -1.952
H17 1.473 -1.788 -0.496
H18 2.785 1.074 -0.968
H19 3.473 -0.308 0.017
H20 1.586 -0.080 1.677

Displacements:
C1 0.009 0.041 -0.014
P2 -0.029 0.019 -0.047
C3 -0.006 -0.069 -0.035
C4 0.009 -0.049 -0.013
C5 0.013 -0.018 -0.022
C6 0.006 0.059 0.084
C7 0.036 -0.024 0.068
Br8 0.010 -0.054 -0.089
H9 0.003 -0.057 -0.030
H10 -0.045 0.058 0.006
H11 0.000 0.044 0.026
H12 -0.005 0.038 -0.020
H13 -0.023 0.055 0.005
H14 -0.021 0.020 0.001
H15 0.029 0.002 -0.005
H16 0.001 0.014 0.040
H17 -0.014 -0.041 0.030
H18 0.034 0.049 -0.032
H19 -0.001 -0.018 -0.005
H20 -0.021 0.020 0.009

Forces:
C1 -2.151 -1.805 -0.754
P2 0.073 -0.576 0.707
C3 -1.818 6.032 2.217
C4 0.325 1.476 0.225
C5 0.544 -0.048 3.970
C6 0.891 -1.428 -3.427
C7 -2.015 1.166 -3.589
Br8 -0.114 1.423 0.807
H9 1.008 0.760 1.414
H10 1.261 0.222 -0.493
H11 0.036 0.652 -0.501
H12 -0.921 -0.799 0.180
H13 2.297 -3.386 -3.018
H14 0.274 -1.422 0.414
H15 0.275 -0.599 0.469
H16 0.005 -0.099 -2.355
H17 0.274 0.980 -0.671
H18 -0.545 -1.122 1.660
H19 -0.021 0.416 0.254
H20 0.320 -1.843 2.490

Work:
C1 0.041
P2 0.023
C3 0.241
C4 0.036
C5 0.040
C6 0.183
C7 0.172
Br8 0.075
H9 0.041
H10 0.023
H11 -0.008
H12 0.015
H13 0.127
H14 0.017
H15 -0.002
H16 0.048
H17 0.032
H18 0.063
H19 0.004
H20 0.011

Sum of the work: 1.184 eV. Energy above the relaxed shape: 1.160 eV